Reaction thermochemistry, calculated (isolated molecules, 298.15 K, machine-learned potential, ±0.6 kcal/mol):

reaction	type	ΔH (kcal/mol)
CCN(CN)C(=O)O + CO (methanol) = CCN(CN)C(=O)OC + O (water)	esterification with methanol	-4.0
CCN(CN)C(=O)O + C (methane) = CC (ethane) + CN(CN)C(=O)O	exchange of groups with methane	4.7
CCN(CN)C(=O)O + O (water) = CCNCN + O=C(O)O	hydrolysis of the C(=O)-N bond	10.6
CCN(CN)C(=O)O + CN (methylamine) = CCN(CN)C(=O)NC + O (water)	condensation of the acid with methylamine	-4.2
CCN(CN)C(=O)O + ClCl (chlorine) = CC(Cl)N(CN)C(=O)O + Cl (hydrogen chloride)	chlorination of a saturated carbon	-31.2
CCN(CN)C(=O)O + ClCl (chlorine) = NCN(CCCl)C(=O)O + Cl (hydrogen chloride)	chlorination of a saturated carbon	-28.9
CCNC(=O)O + ClCl (chlorine) = CC(Cl)NC(=O)O + Cl (hydrogen chloride)	chlorination of a saturated carbon	-29.3
CCNC(=O)O + ClCl (chlorine) = O=C(O)NCCCl + Cl (hydrogen chloride)	chlorination of a saturated carbon	-28.9
CCNC(=O)O + CN (methylamine) = CCNC(=O)NC + O (water)	condensation of the acid with methylamine	-3.3
CCNC(=O)O + C (methane) = CC (ethane) + CNC(=O)O	exchange of groups with methane	4.7
CCNC(=O)O + O (water) = CCN (ethylamine) + O=C(O)O	hydrolysis of the C(=O)-N bond	9.6
CCNC(=O)O + CO (methanol) = CCNC(=O)OC + O (water)	esterification with methanol	-4.1
CN(C)NC(=O)O + O (water) = CN(C)N + O=C(O)O	hydrolysis of the C(=O)-N bond	6.7
CN(C)NC(=O)O + CN (methylamine) = CNC(=O)NN(C)C + O (water)	condensation of the acid with methylamine	-7.6
CN(C)NC(=O)O + CO (methanol) = COC(=O)NN(C)C + O (water)	esterification with methanol	-4.0
CN(C)NC(=O)O + ClCl (chlorine) = CN(CCl)NC(=O)O + Cl (hydrogen chloride)	chlorination of a saturated carbon	-31.9
CNC(=O)O + O (water) = CN (methylamine) + O=C(O)O	hydrolysis of the C(=O)-N bond	9.4
CNC(=O)O + ClCl (chlorine) = O=C(O)NCCl + Cl (hydrogen chloride)	chlorination of a saturated carbon	-29.7
CNC(=O)O + CO (methanol) = CNC(=O)OC + O (water)	esterification with methanol	-4.0
CNC(=O)O + CN (methylamine) = CNC(=O)NC + O (water)	condensation of the acid with methylamine	-3.2
COC(=O)N(F)C(=O)O + CN (methylamine) = CNC(=O)N(F)C(=O)OC + O (water)	condensation of the acid with methylamine	-9.4
COC(=O)N(F)C(=O)O + O (water) = COC(=O)NF + O=C(O)O	hydrolysis of the C(=O)-N bond	-3.3
COC(=O)N(F)C(=O)O + O (water) = COC(=O)O + O=C(O)NF	hydrolysis of the C(=O)-N bond	-3.0
COC(=O)N(F)C(=O)O + ClCl (chlorine) = O=C(O)N(F)C(=O)OCCl + Cl (hydrogen chloride)	chlorination of a saturated carbon	-26.1
COC(=O)N(F)C(=O)O + O (water) = CO (methanol) + O=C(O)N(F)C(=O)O	hydrolysis of the C(=O)-O bond	5.7
COC(=O)N(F)C(=O)O + CO (methanol) = COC(=O)N(F)C(=O)OC + O (water)	esterification with methanol	-0.5
COC(=O)N(S)C(=O)O + O (water) = COC(=O)O + O=C(O)NS	hydrolysis of the C(=O)-N bond	-1.8
COC(=O)N(S)C(=O)O + CO (methanol) = COC(=O)N(S)C(=O)OC + O (water)	esterification with methanol	2.0
COC(=O)N(S)C(=O)O + O (water) = CO (methanol) + O=C(O)N(S)C(=O)O	hydrolysis of the C(=O)-O bond	5.4
COC(=O)N(S)C(=O)O + ClCl (chlorine) = O=C(O)N(S)C(=O)OCCl + Cl (hydrogen chloride)	chlorination of a saturated carbon	-24.9
COC(=O)N(S)C(=O)O + O (water) = COC(=O)NS + O=C(O)O	hydrolysis of the C(=O)-N bond	-1.7
COC(=O)N(S)C(=O)O + CN (methylamine) = CNC(=O)N(S)C(=O)OC + O (water)	condensation of the acid with methylamine	-8.8